**Calculated conformers of CS(=O)(=O)[C@H]1O[C@H]1C#N (isolated molecules, atoms numbered as in the SMILES, hydrogens last, ±0.4 kJ/mol)**

| conformer | shape | ΔE (kJ/mol) |
| --- | --- | --- |
| 1 | C1-S2-C5-O6 -24° | 0.00 |
| 2 | C1-S2-C5-O6 67° | 2.86 |
| 3 | C1-S2-C5-O6 -139° | 6.51 |